Geometry and vibrations, calculated (isolated molecules, Å, at the energy minimum)

C=CC/C(=N\C)c1ccc(C(F)(F)F)cc1, C12H12F3N:

28
C12H12F3N
C 1.3104 -0.0730 -0.4347
C 1.2937 -0.2598 -1.9342
H 0.7943 -1.7717 -3.4507
C -1.1672 0.3562 -0.4184
H 2.2909 -0.0598 -2.3309
H 0.6284 -2.5533 -0.4921
C 3.5382 -0.8161 -0.2933
H 4.0583 -0.0138 -0.8218
H 0.2743 -3.6072 -1.9688
C -2.3211 0.7974 0.2189
H -0.9572 1.7908 3.1576
C -1.0136 1.3798 2.1602
C -3.4877 1.7530 2.2114
H -1.2439 -0.0556 -1.4144
C 0.5738 -2.6498 -1.5688
F -3.2501 2.7428 3.0788
H 4.1947 -1.1761 0.4932
H 3.3546 -1.6306 -0.9963
N 2.3156 -0.3155 0.3141
H 1.0913 0.9705 2.0166
H 0.6376 0.4852 -2.3879
F -4.4227 2.1859 1.3583
C 0.0690 0.4155 0.2258
C 0.1312 0.9300 1.5244
F -4.0385 0.7491 2.9117
C -2.2411 1.3132 1.5048
H -3.2746 0.7449 -0.2856
C 0.8614 -1.6320 -2.3779

Frequencies (harmonic, cm-1): 8, 39, 52, 70, 97, 108, 136, 142, 184, 221, 254, 271, 349, 377, 399, 413, 440, 463, 474, 525, 559, 585, 604, 630, 647, 701, 750, 777, 806, 854, 870, 913, 944, 952, 980, 1003, 1016, 1025, 1037, 1066, 1091, 1100, 1114, 1130, 1161, 1176, 1203, 1206, 1211, 1320, 1324, 1332, 1339, 1359, 1370, 1432, 1439, 1455, 1484, 1503, 1525, 1556, 1622, 1665, 1686, 1692, 3017, 3045, 3079, 3085, 3134, 3144, 3158, 3198, 3204, 3213, 3220, 3240
Zero-point energy: 568 kJ/mol
Entropy at 298.15 K (vibrations below 60 cm^-1 counted as 60): 521.7 J/(mol K)
Rotational constants (GHz): 1.261, 0.237, 0.216

CO[C@@]1([C@@H](O/C=N/O)N2CCCC2)CNC[C@@H]2C[C@@H](O)C[C@@H]21, C15H27N3O4:

49
C15H27N3O4
H 0.6745 -0.6594 2.4887
H 3.1743 -2.0388 -2.7149
C -1.9464 0.9773 2.4078
H -0.2767 2.1549 1.0287
H -2.1723 -0.8236 3.5570
H -0.6617 -0.9065 -1.7433
C -1.8825 -0.7979 0.7858
C -2.1713 2.2015 -0.6498
N -3.1734 1.9072 -1.3736
H -2.1696 3.0400 0.0447
O 0.4000 -3.2751 -1.7214
C 1.7384 1.8199 -0.6526
H 1.6745 2.7611 -0.1037
C 1.0228 -2.1501 -2.3481
H 2.6913 -3.0833 -1.3844
C -3.1563 -0.8958 1.6305
C 2.4838 -2.1345 -1.8757
H -4.8809 2.5536 -1.7488
C -2.7846 -0.1782 2.9257
C 1.0314 0.7357 0.1719
H -2.1216 -0.6399 -0.2654
H 2.2521 -1.2050 1.8675
H 4.3320 0.0456 -1.7650
H -3.6478 0.1524 3.4991
H -1.2872 1.4045 3.1643
C 0.4190 -0.8413 -1.8411
H 2.8345 0.3837 -2.6064
H -0.5193 -3.2918 -1.9963
O -4.1938 2.8571 -1.1533
N 3.1368 1.5213 -0.9079
C 3.2722 0.2545 -1.6120
H 1.2270 1.9533 -1.6052
C 1.6984 -0.3569 2.2752
C -0.3972 1.2033 0.5002
N -1.1544 0.3499 1.3492
C 1.1592 -0.6231 -0.5156
H 2.1820 -0.0399 3.1959
H 0.8149 -1.4005 0.1694
H -2.6030 1.7753 2.0353
H -1.2807 -1.7066 0.8661
H 3.2151 -1.1947 -0.0379
H 0.9390 -2.2481 -3.4326
C 2.6158 -0.9409 -0.9136
H 0.6273 -0.0346 -2.5446
H -3.4755 -1.9248 1.7806
O 1.7480 0.7691 1.4153
O -1.0508 1.4716 -0.7690
H -3.9656 -0.3569 1.1364
H 3.6079 1.4555 -0.0131

Frequencies (harmonic, cm-1): 24, 34, 44, 56, 58, 77, 102, 124, 142, 153, 158, 166, 193, 213, 238, 246, 262, 274, 280, 297, 312, 314, 319, 339, 355, 380, 414, 440, 446, 497, 523, 540, 550, 580, 618, 645, 704, 717, 746, 789, 826, 839, 847, 882, 890, 897, 899, 911, 932, 939, 943, 952, 958, 975, 994, 999, 1004, 1025, 1042, 1056, 1061, 1067, 1101, 1120, 1128, 1153, 1155, 1166, 1173, 1177, 1194, 1200, 1202, 1214, 1221, 1226, 1233, 1251, 1262, 1275, 1282, 1288, 1292, 1296, 1302, 1324, 1329, 1333, 1342, 1347, 1353, 1359, 1364, 1374, 1385, 1394, 1400, 1408, 1422, 1440, 1450, 1465, 1478, 1484, 1489, 1494, 1500, 1504, 1505, 1510, 1524, 1532, 1544, 1709, 2966, 3020, 3020, 3023, 3025, 3036, 3050, 3052, 3053, 3056, 3057, 3064, 3073, 3075, 3081, 3088, 3099, 3109, 3112, 3113, 3116, 3124, 3132, 3133, 3511, 3832, 3858
Zero-point energy: 1130 kJ/mol
Entropy at 298.15 K (vibrations below 60 cm^-1 counted as 60): 641.0 J/(mol K)
Rotational constants (GHz): 0.387, 0.205, 0.203

CO[C@@]1([C@@H](O/C=N/O)N2CCCC2)CNC[C@@H]2C[C@H](O)C[C@@H]21, C15H27N3O4:

49
C15H27N3O4
H -2.7992 0.3861 -2.0862
N -0.8556 -1.6157 -2.5785
C 3.5657 -0.4830 0.8592
C 1.7621 0.6288 2.0342
C -0.8518 -0.7017 -0.2641
O -0.5710 -1.5735 5.1027
C 2.2708 -1.3010 0.8805
N 1.2420 -0.2729 1.0078
C -1.0657 0.7205 -0.8065
C -1.0402 -0.2769 -3.1267
H -2.4007 2.7505 -2.1656
H 0.5534 3.2108 -3.8195
H 3.8771 -0.2899 -0.1655
O -2.1209 -1.3485 -0.1270
H 3.8652 1.0645 2.4058
H 0.8527 -1.1596 -1.5008
H -0.5268 -0.7589 5.6062
C -0.1290 -0.6704 1.0979
H 0.4975 2.1143 -0.1382
N -0.3951 -1.1083 3.7767
C 3.2019 0.8402 1.5733
C -1.6244 2.1444 -2.6379
H -2.6476 -0.7541 1.8064
H 2.1301 -1.9076 -0.0093
H -0.2953 3.6279 -1.7532
H -0.5189 -3.1294 3.3248
C 0.1655 1.6121 -1.0439
H -3.3910 0.1886 0.4943
C -0.2429 2.6080 -2.1418
H 3.2491 1.6706 0.8713
H 4.3737 -1.0152 1.3573
C -0.1416 -1.5633 -1.3116
H -0.6411 0.0405 1.7480
O -0.2909 -1.9969 1.6620
H 2.2595 -1.9730 1.7489
H -0.0373 -2.5743 -0.9193
H -1.6001 -0.3545 -4.0600
H -1.7224 1.2515 -0.1091
H -1.7205 2.2665 -3.7185
H -0.0550 0.1197 -3.3815
C -3.0450 -0.8049 0.7902
O 0.7624 2.5518 -3.1546
C -1.7557 0.6931 -2.1811
H 1.1782 1.5482 2.0653
C -0.4045 -2.1061 2.9859
H -3.8975 -1.4791 0.7899
H -1.7638 -2.0289 -2.4033
H 1.7326 0.1704 3.0293
H 1.0118 1.0384 -1.4146

Frequencies (harmonic, cm-1): 18, 29, 62, 73, 75, 76, 88, 106, 118, 138, 149, 173, 192, 219, 232, 238, 242, 251, 280, 302, 305, 316, 322, 354, 367, 402, 421, 427, 438, 485, 514, 533, 546, 630, 634, 652, 700, 728, 765, 784, 797, 807, 836, 860, 879, 892, 904, 913, 916, 924, 964, 970, 984, 989, 998, 1013, 1015, 1026, 1032, 1050, 1068, 1070, 1101, 1126, 1133, 1139, 1154, 1161, 1167, 1179, 1190, 1205, 1208, 1220, 1229, 1231, 1235, 1244, 1258, 1274, 1276, 1291, 1294, 1304, 1306, 1320, 1328, 1338, 1341, 1343, 1361, 1362, 1366, 1372, 1381, 1391, 1405, 1412, 1423, 1436, 1444, 1477, 1483, 1484, 1490, 1494, 1505, 1510, 1512, 1513, 1517, 1520, 1538, 1695, 2972, 2998, 3005, 3017, 3020, 3036, 3041, 3053, 3061, 3065, 3069, 3074, 3077, 3083, 3086, 3088, 3090, 3108, 3117, 3126, 3129, 3133, 3135, 3172, 3515, 3839, 3858
Zero-point energy: 1130 kJ/mol
Entropy at 298.15 K (vibrations below 60 cm^-1 counted as 60): 642.9 J/(mol K)
Rotational constants (GHz): 0.408, 0.219, 0.178

CC(=O)CC(=O)[C@@H]1CO1, C6H8O3:

17
C6H8O3
H 2.5894 -0.4236 1.8896
H 1.0676 0.2808 2.4061
O -0.4345 1.8149 0.9063
H 1.3642 -1.4713 2.6467
C 0.9427 -0.8934 0.6361
C -0.3367 1.0964 -0.0637
C 0.9149 0.2808 -0.3362
C -1.8203 -0.3771 -1.5481
H -2.8528 -0.5696 -1.8054
H -2.2634 1.6909 -0.8834
H 1.7675 0.9345 -0.1627
C 1.5214 -0.6200 1.9925
O -1.1706 0.5991 -2.3549
C -1.4848 0.9498 -1.0090
H -1.2125 -1.2299 -1.2725
O 0.4892 -1.9690 0.3144
H 0.9186 -0.0935 -1.3558

Frequencies (harmonic, cm-1): 53, 86, 101, 155, 169, 218, 276, 374, 465, 502, 525, 553, 688, 791, 828, 879, 897, 920, 959, 1047, 1059, 1104, 1148, 1176, 1178, 1219, 1258, 1270, 1316, 1397, 1400, 1473, 1483, 1488, 1535, 1752, 1778, 3043, 3085, 3115, 3119, 3160, 3168, 3175, 3224
Zero-point energy: 351 kJ/mol
Entropy at 298.15 K (vibrations below 60 cm^-1 counted as 60): 398.0 J/(mol K)
Rotational constants (GHz): 2.686, 1.239, 0.968